Distorted molecules, calculated positions (Å) and forces (eV/Å, ±0.009). Atoms in the order of the SMILES, hydrogens last

N[C@H](C(=O)NC[SiH3])c1ccc(Cl)cc1:

Energy above the relaxed shape: 8.593 eV

atom x y z Fx Fy Fz
N1 -1.462 1.095 1.852 12.077 7.649 -3.437
C2 0.039 0.323 1.725 -6.353 1.519 -6.407
C3 0.984 1.247 0.805 0.221 -4.887 1.845
O4 2.213 0.857 0.885 -3.682 2.798 -1.062
N5 0.212 1.932 -0.042 5.047 3.622 -3.289
C6 1.068 2.775 -1.168 1.906 -13.820 3.814
Si7 0.707 1.912 -2.775 6.021 -2.911 0.592
C8 -0.404 -1.017 0.966 6.167 2.253 4.709
C9 0.625 -2.118 1.318 -1.458 2.241 -2.360
C10 0.592 -3.299 0.594 -1.894 2.659 2.680
C11 -0.702 -3.402 -0.077 6.916 -3.986 0.910
Cl12 -0.727 -4.927 -0.880 -1.140 -0.611 -0.539
C13 -1.432 -2.385 -0.316 -7.242 1.441 -4.335
C14 -1.398 -1.006 0.095 6.200 -8.331 0.319
H15 -2.121 0.627 2.165 -7.264 -5.587 4.444
H16 -1.147 1.982 2.408 -1.729 -2.372 -0.998
H17 0.425 0.343 2.613 2.275 -0.910 5.074
H18 -0.762 2.116 -0.019 -0.700 -0.429 0.959
H19 0.942 3.611 -1.401 -3.740 13.357 -1.885
H20 2.134 2.843 -0.886 -0.452 -1.129 0.118
H21 1.445 2.510 -3.900 -0.133 0.389 -0.041
H22 1.384 0.410 -2.697 -1.060 1.831 -0.064
H23 -0.568 1.776 -3.048 -4.290 -0.177 -0.708
H24 1.452 -1.725 1.917 -0.288 -0.571 -0.119
H25 1.321 -4.020 0.906 -0.062 -0.834 -0.767
H26 -2.305 -2.819 -0.989 1.245 1.633 1.163
H27 -2.197 -0.534 0.095 -6.588 5.164 -0.617

C=C[C@H](N/C=C\CO)C(F)(F)F:

Energy above the relaxed shape: 7.810 eV

atom x y z Fx Fy Fz
C1 2.011 1.263 -0.793 -11.850 1.465 -1.775
C2 2.102 0.209 -0.200 5.859 -8.511 4.429
C3 1.199 -0.835 0.321 -3.303 -4.328 -0.282
N4 -0.352 -0.558 0.347 5.888 -13.970 -2.876
C5 -0.942 -0.921 -0.794 -6.317 8.960 1.645
C6 -1.926 -0.022 -1.224 0.462 -2.641 -4.209
C7 -2.261 1.246 -0.679 -3.343 1.590 -3.379
O8 -2.375 1.229 0.606 -1.965 -2.094 7.560
C9 1.362 -1.276 1.933 2.861 -8.056 -11.044
F10 2.626 -1.753 1.958 0.917 0.195 1.329
F11 1.218 -0.273 2.509 -1.761 7.436 7.069
F12 0.631 -2.375 2.230 -0.399 1.591 0.590
H13 0.844 1.447 -0.893 2.188 0.841 -0.395
H14 2.598 1.957 -0.950 5.950 6.129 -2.069
H15 3.229 -0.125 -0.143 -1.923 0.074 0.676
H16 1.319 -1.790 -0.450 -0.125 2.078 2.418
H17 -0.343 0.226 0.631 -1.569 13.456 4.247
H18 -0.674 -1.548 -1.445 2.551 -5.505 -4.015
H19 -2.375 0.064 -2.277 0.963 -1.694 1.250
H20 -1.466 1.931 -0.854 0.465 1.196 -0.893
H21 -3.392 1.668 -1.230 3.219 -0.879 1.147
H22 -2.816 0.357 0.971 1.232 2.666 -1.421

N#CC(=O)/C=C\[C@H](O)C=O:

Energy above the relaxed shape: 4.146 eV

atom x y z Fx Fy Fz
N1 2.191 -0.615 -3.828 0.450 -0.408 -0.858
C2 1.497 -0.248 -2.986 -0.346 1.251 1.824
C3 0.741 0.218 -1.579 10.589 -24.423 -5.504
O4 0.260 1.115 -1.464 -10.903 23.103 3.201
C5 0.558 -1.048 -0.831 -1.909 6.067 7.870
C6 0.109 -0.853 0.569 2.490 -3.287 -4.765
C7 -0.052 0.427 1.209 -2.749 -0.143 3.188
O8 -0.002 0.267 2.710 6.748 -1.002 -4.817
C9 -1.499 0.928 0.885 -0.419 -1.124 7.216
O10 -2.219 1.005 1.913 0.870 0.202 -3.001
H11 0.588 -1.946 -1.205 0.582 -4.548 -2.242
H12 -0.004 -1.793 1.171 -0.168 1.248 -0.493
H13 0.524 1.230 0.892 1.784 1.098 -0.402
H14 -0.820 0.429 2.960 -6.242 1.311 1.958
H15 -1.893 1.147 -0.020 -0.778 0.655 -3.176

CC(=O)OC#CCO:

Energy above the relaxed shape: 3.168 eV

atom x y z Fx Fy Fz
C1 0.040 -2.985 1.085 1.456 -6.268 -3.001
C2 0.168 -1.569 0.921 -2.558 -8.652 -7.173
O3 0.097 -1.058 1.881 0.467 10.187 10.605
O4 -0.162 -1.239 -0.332 0.340 3.960 -1.065
C5 -0.299 0.129 -0.393 0.470 0.297 -1.822
C6 -0.198 1.264 -0.859 -2.206 -0.585 0.331
C7 -0.361 2.759 -1.177 -0.373 -2.557 5.868
O8 0.878 3.094 -1.558 3.551 1.681 1.724
H9 0.326 -3.271 2.075 0.361 -0.021 0.404
H10 -0.963 -3.527 0.920 1.246 1.596 -0.173
H11 0.773 -3.501 0.328 -1.335 0.387 1.361
H12 -1.005 3.055 -1.910 -2.133 0.167 -1.733
H13 -0.728 3.213 -0.043 0.829 -0.712 -3.173
H14 1.377 2.921 -0.701 -0.115 0.520 -2.154